Vibrations (calculated, gas phase, harmonic):

NC(=O)C[C@H](O)C(=O)O, C4H7NO4:

Harmonic vibrations (cm^-1): 48, 108, 131, 231, 242, 308, 340, 352, 434, 502, 521, 533, 614, 654, 707, 757, 843, 904, 930, 1003, 1087, 1108, 1144, 1207, 1274, 1286, 1325, 1375, 1439, 1456, 1473, 1504, 1636, 1725, 1818, 3014, 3056, 3113, 3284, 3607, 3683, 3749
Zero-point energy: 326.1 kJ/mol
Entropy at 298.15 K (vibrations below 60 cm^-1 counted as 60): 388.0 J/(mol K)
Rotational constants (GHz): 2.936, 1.132, 0.862

NC(=O)C[C@H](O)F, C3H6FNO2:

Harmonic vibrations (cm^-1): 52, 112, 236, 291, 359, 398, 495, 539, 558, 659, 700, 776, 844, 912, 976, 1040, 1107, 1176, 1240, 1301, 1365, 1387, 1436, 1474, 1523, 1634, 1747, 3073, 3110, 3130, 3606, 3614, 3750
Zero-point energy: 266.9 kJ/mol
Entropy at 298.15 K (vibrations below 60 cm^-1 counted as 60): 351.0 J/(mol K)
Rotational constants (GHz): 4.416, 2.012, 1.712